# Isomers (calculated, isolated molecules, 298.15 K)

## C9H13F2N5O2S (±1.2 kJ/mol)

isomer,ΔH relative to the lowest isomer listed (kJ/mol)
NC(=O)[C@H]1NCC[C@]1(O)N(c1csnc1N)C(F)F,0
NC(=O)[C@H]1NCC[C@@]1(O)N(c1csnc1N)C(F)F,18

## C11H17N3O2S2 (±1.2 kJ/mol)

isomer,ΔH relative to the lowest isomer listed (kJ/mol)
CSCS[C@H]1CC[C@H]([C@@H](O)c2ccnnn2)OC1,0
CSCS[C@H]1CC[C@H]([C@H](O)c2ccnnn2)OC1,11

## C13H19NO2 (±3 kJ/mol)

isomer,ΔH relative to the lowest isomer listed (kJ/mol)
CC(C)(C)c1cccc(C(=O)NCCO)c1,0
C[C@H](CCO)C(=O)NCCc1ccccc1,2
COCNC(=O)c1cccc(C(C)(C)C)c1,36
COCC(=O)Nc1cccc(C(C)(C)C)c1,42
CN(C)[C@H](O)CC(=O)CCc1ccccc1,90
COc1ccc([C@H](CN)CCC(C)=O)cc1,95